Distorted molecules, calculated positions (Å), relaxed positions (Å), forces (eV/Å, ±0.009) and work on the way back, half of force times distance (eV). Atoms in the order of the SMILES, hydrogens last

CC(C)(C)[C@@H]1CN1c1ccc(Cl)cc1

atom x y z x0 y0 z0 Fx Fy Fz work
C1 -0.444 1.858 1.644 -0.444 1.858 1.644 0.004 -0.017 0.007 0.000
C2 -0.783 0.389 1.899 -0.783 0.389 1.899 -0.006 0.002 -0.005 0.000
C3 0.194 -0.187 2.918 0.194 -0.187 2.918 0.000 0.000 0.010 0.000
C4 -2.213 0.270 2.423 -2.213 0.270 2.423 0.012 -0.002 0.011 0.000
C5 -0.709 -0.339 0.572 -0.709 -0.339 0.572 -0.006 0.004 0.008 0.000
C6 -0.295 -1.757 0.400 -0.295 -1.757 0.400 -0.002 0.008 -0.011 0.000
N7 0.599 -0.665 0.023 0.599 -0.665 0.023 -0.002 -0.003 -0.016 0.000
C8 0.835 -0.432 -1.346 0.835 -0.432 -1.346 0.004 0.159 -0.093 0.000
C9 0.720 0.859 -1.864 0.720 0.859 -1.864 -0.001 -0.014 0.024 0.000
C10 1.028 1.117 -3.192 1.028 1.117 -3.192 -0.008 -0.034 0.022 0.000
C11 1.452 0.077 -4.009 1.452 0.077 -4.009 0.004 -0.002 0.004 0.000
Cl12 1.839 0.395 -5.668 1.839 0.395 -5.668 -0.001 0.001 -0.016 0.000
C13 1.570 -1.213 -3.512 1.570 -1.213 -3.512 -0.011 0.123 -0.027 0.000
C14 1.262 -1.464 -2.181 1.262 -1.464 -2.181 -0.597 5.972 -2.337 0.000
H15 0.578 1.953 1.274 0.578 1.953 1.274 0.007 0.003 0.005 0.000
H16 -1.121 2.292 0.907 -1.121 2.292 0.907 -0.006 0.011 -0.008 0.000
H17 -0.530 2.437 2.564 -0.530 2.437 2.564 -0.002 -0.002 -0.001 0.000
H18 0.203 0.437 3.811 0.203 0.437 3.811 -0.002 -0.007 0.002 0.000
H19 1.204 -0.220 2.509 1.204 -0.220 2.509 0.000 0.001 0.000 0.000
H20 -0.092 -1.194 3.221 -0.092 -1.194 3.221 0.001 0.002 -0.006 0.000
H21 -2.318 0.802 3.369 -2.318 0.802 3.369 0.005 -0.002 -0.001 0.000
H22 -2.928 0.695 1.717 -2.928 0.695 1.717 -0.003 0.003 -0.009 0.000
H23 -2.478 -0.775 2.590 -2.478 -0.775 2.590 -0.003 0.000 -0.002 0.000
H24 -1.433 0.012 -0.159 -1.433 0.012 -0.159 0.000 -0.001 -0.007 0.000
H25 -0.760 -2.312 -0.406 -0.760 -2.312 -0.406 -0.001 -0.005 -0.002 0.000
H26 0.027 -2.341 1.249 0.027 -2.341 1.249 0.004 -0.011 0.014 0.000
H27 0.394 1.663 -1.218 0.394 1.663 -1.218 0.000 0.009 -0.004 0.000
H28 0.941 2.115 -3.594 0.941 2.115 -3.594 -0.002 0.011 -0.009 0.000
H29 1.900 -2.011 -4.160 1.900 -2.011 -4.160 0.004 -0.015 0.004 0.000
H30 1.347 -2.345 -1.831 1.359 -2.465 -1.783 0.607 -6.196 2.443 0.434

Sum of the work: 0.434 eV. Energy above the relaxed shape: 0.382 eV

C[S@@](=O)/C(CC(F)F)=N\O

atom x y z x0 y0 z0 Fx Fy Fz work
C1 0.978 -1.138 -1.480 0.978 -1.138 -1.480 0.044 0.067 0.003 0.000
S2 -0.725 -1.207 -0.894 -0.725 -1.207 -0.894 0.032 -0.183 0.282 0.000
O3 -0.751 -2.113 0.280 -0.751 -2.113 0.280 -0.167 0.023 -0.273 0.000
C4 -0.743 0.470 -0.201 -0.743 0.470 -0.201 0.347 -0.039 -0.007 0.000
C5 -0.753 0.606 1.288 -0.753 0.606 1.288 -2.183 3.041 -0.651 0.000
C6 0.473 0.430 1.967 0.516 0.108 1.941 2.238 -12.409 -0.986 2.059
F7 1.596 0.737 1.392 1.596 0.737 1.392 1.723 3.181 -0.684 0.000
F8 0.487 0.440 3.256 0.487 0.440 3.256 -0.198 2.636 2.636 0.000
N9 -0.848 1.520 -0.917 -0.848 1.520 -0.917 -0.021 0.039 -0.014 0.000
O10 -0.851 1.206 -2.281 -0.851 1.206 -2.281 0.011 0.014 0.055 0.000
H11 1.191 -2.123 -1.887 1.191 -2.123 -1.887 -0.011 -0.013 -0.007 0.000
H12 1.638 -0.916 -0.646 1.638 -0.916 -0.646 -0.032 -0.028 0.018 0.000
H13 1.045 -0.376 -2.253 1.045 -0.376 -2.253 -0.001 -0.010 -0.010 0.000
H14 -0.879 1.659 1.534 -0.879 1.659 1.534 -1.382 0.720 -0.567 0.000
H15 -1.580 0.032 1.707 -1.580 0.032 1.707 0.458 -0.069 0.230 0.000
H16 0.664 -0.965 1.854 0.664 -0.965 1.854 -0.847 3.044 -0.040 0.000
H17 -0.985 2.064 -2.693 -0.985 2.064 -2.693 -0.010 -0.011 0.016 0.000

Sum of the work: 2.059 eV. Energy above the relaxed shape: 2.511 eV

C=C(C)CC(=O)C(=O)CC1CC1

atom x y z x0 y0 z0 Fx Fy Fz work
C1 -0.674 2.376 -0.828 -0.641 2.386 -0.801 1.325 -0.434 3.335 0.065
C2 -0.043 2.120 0.372 -0.050 2.095 0.360 -1.352 0.108 -2.236 0.017
C3 -0.784 1.975 1.646 -0.799 1.961 1.650 0.285 -0.451 0.944 0.003
C4 1.414 1.799 0.414 1.435 1.811 0.429 0.973 1.646 0.478 0.024
C5 1.573 0.341 0.427 1.597 0.313 0.405 -0.556 -0.474 -2.855 0.031
O6 1.742 -0.316 1.392 1.756 -0.374 1.389 0.409 -1.441 2.147 0.041
C7 1.496 -0.378 -0.993 1.522 -0.352 -0.983 1.197 2.143 -0.241 0.042
O8 1.937 0.270 -1.946 1.886 0.271 -1.955 -0.753 -1.183 1.032 0.014
C9 0.966 -1.765 -1.034 0.978 -1.751 -1.034 -0.541 1.130 0.359 0.005
C10 -0.538 -1.675 -0.889 -0.529 -1.697 -0.907 0.466 -0.717 -0.601 0.015
C11 -1.163 -1.656 0.438 -1.164 -1.671 0.455 1.161 -0.709 2.213 0.024
C12 -1.246 -2.904 -0.390 -1.268 -2.901 -0.402 -1.951 0.509 -1.015 0.028
H13 -0.108 2.501 -1.686 -0.070 2.464 -1.716 0.984 0.056 -1.578 0.041
H14 -1.708 2.555 -0.886 -1.707 2.559 -0.854 -1.154 0.134 0.074 0.001
H15 -1.844 2.082 1.487 -1.869 2.088 1.501 -0.368 0.106 0.025 0.005
H16 -0.607 0.975 2.112 -0.622 0.982 2.101 -0.049 0.698 -0.327 0.005
H17 -0.444 2.730 2.378 -0.455 2.706 2.369 -0.169 -0.309 -0.259 0.006
H18 1.941 2.219 -0.454 1.944 2.239 -0.431 -0.205 -0.142 0.284 0.002
H19 1.872 2.174 1.360 1.862 2.188 1.356 -0.309 -0.123 -0.683 0.002
H20 1.276 -2.195 -1.947 1.275 -2.199 -1.981 0.157 -0.618 -1.001 0.018
H21 1.376 -2.300 -0.203 1.390 -2.331 -0.206 0.200 -0.432 0.535 0.007
H22 -1.062 -1.135 -1.650 -1.023 -1.118 -1.676 0.015 0.288 -0.364 0.007
H23 -2.055 -1.095 0.563 -2.051 -1.069 0.588 -0.484 0.368 0.164 0.006
H24 -0.497 -1.730 1.350 -0.503 -1.710 1.309 -0.873 0.328 -1.244 0.031
H25 -0.667 -3.753 -0.150 -0.676 -3.759 -0.117 0.518 -0.615 0.345 0.005
H26 -2.239 -3.125 -0.851 -2.222 -3.133 -0.848 1.068 0.132 0.468 0.009

Sum of the work: 0.455 eV. Energy above the relaxed shape: 0.458 eV

C=C/C=C(/C(=O)C=O)c1ccco1

atom x y z x0 y0 z0 Fx Fy Fz work
C1 2.019 2.318 -1.531 2.023 2.380 -1.540 2.593 2.737 -0.502 0.092
C2 1.519 1.406 -0.682 1.535 1.360 -0.816 -1.406 0.679 -3.444 0.204
C3 0.095 1.048 -0.913 0.114 1.091 -0.798 2.806 1.890 2.369 0.204
C4 -0.486 0.160 -0.115 -0.569 0.118 -0.133 -6.605 0.127 -3.062 0.299
C5 -2.156 0.078 -0.359 -2.038 0.098 -0.289 2.846 -0.082 2.510 0.255
O6 -2.831 -0.570 0.392 -2.797 -0.561 0.399 -0.564 -1.230 0.802 -0.012
C7 -2.931 0.857 -1.295 -2.763 0.886 -1.386 2.995 2.058 -6.356 0.571
O8 -2.377 1.097 -2.446 -2.345 1.102 -2.495 -2.632 -0.680 3.889 -0.139
C9 -0.081 -0.851 0.676 -0.004 -0.882 0.758 4.198 -5.586 5.924 0.491
C10 -0.502 -2.133 1.439 -0.524 -2.010 1.328 0.881 5.877 -4.022 0.575
C11 0.632 -2.567 2.144 0.525 -2.599 2.094 -2.361 -0.120 -1.163 0.157
C12 1.677 -1.776 1.946 1.601 -1.792 1.945 -1.796 2.623 -2.025 0.048
O13 1.359 -0.679 1.124 1.304 -0.743 1.137 -1.983 -2.088 0.419 0.124
H14 1.374 3.032 -2.128 1.367 3.021 -2.113 0.710 -1.201 0.613 0.009
H15 3.202 2.613 -1.573 3.081 2.588 -1.574 -3.104 -0.928 0.247 0.199
H16 2.195 0.793 -0.203 2.200 0.730 -0.249 0.837 -1.157 1.291 0.009
H17 -0.494 1.850 -1.294 -0.472 1.757 -1.416 -0.302 0.013 -0.880 0.050
H18 -3.939 1.206 -1.082 -3.793 1.133 -1.081 -0.083 -0.217 0.279 0.002
H19 -1.495 -2.448 1.189 -1.532 -2.360 1.217 -0.060 -0.718 0.673 -0.021
H20 0.452 -3.480 2.571 0.479 -3.499 2.681 0.811 -1.984 1.662 0.121
H21 2.617 -1.757 2.341 2.604 -1.815 2.329 2.221 -0.013 0.776 -0.019

Sum of the work: 3.219 eV. Energy above the relaxed shape: 3.536 eV